## Proton affinities of ON=CNC#CNc1nc[nH]n1, computed (isolated molecules, 298.15 K, ±2 kJ/mol)

| ion formed | atom | proton affinity (kJ/mol) |
| --- | --- | --- |
| O[NH+]=CNC#CNc1nc[nH]n1 | N | 936.8 |
| ON=CNC#CNc1n[nH]c[nH+]1 | N | 916.8 |
| ON=CNC#CNc1nc[nH][nH+]1 | N | 914.2 |
| ON=CNC#C[NH2+]c1nc[nH]n1 | N | 819.2 |
| [OH2+]N=CNC#CNc1nc[nH]n1 | O | 764.9 |